## Effects of one substituent, calculated (gas phase)

### Length of the C-Si bond

substituent: molecule, length of the C-Si bond (Å)
H: C[SiH2]C(N)=O, 1.854
cyclobutyl: NC(=O)[SiH2]CC1CCC1, 1.863
allyl: C=CCC[SiH2]C(N)=O, 1.865
benzyl: NC(=O)[SiH2]CCc1ccccc1, 1.872
4-nitrophenyl: NC(=O)[SiH2]Cc1ccc([N+](=O)[O-])cc1, 1.873
methoxy: COC[SiH2]C(N)=O, 1.888

### Length of the C=O bond

substituent: molecule, length of the C=O bond (Å)
nitro: O=C(C[N+](=O)[O-])Nc1cccc(C(=O)O)c1, 1.214
methyl: CCC(=O)Nc1cccc(C(=O)O)c1, 1.214
vinyl: C=CCC(=O)Nc1cccc(C(=O)O)c1, 1.215
cyclopropyl: O=C(CC1CC1)Nc1cccc(C(=O)O)c1, 1.215
methylsulfonyl: CS(=O)(=O)CC(=O)Nc1cccc(C(=O)O)c1, 1.216
methoxy: COCC(=O)Nc1cccc(C(=O)O)c1, 1.216
mercapto: O=C(CS)Nc1cccc(C(=O)O)c1, 1.216
dimethylamino: CN(C)CC(=O)Nc1cccc(C(=O)O)c1, 1.216
bromo: O=C(CBr)Nc1cccc(C(=O)O)c1, 1.217
formyl: O=CCC(=O)Nc1cccc(C(=O)O)c1, 1.217
tert-butyl: CC(C)(C)CC(=O)Nc1cccc(C(=O)O)c1, 1.217
acetyl: CC(=O)CC(=O)Nc1cccc(C(=O)O)c1, 1.217

substituent: molecule, length of the C=O bond (Å)
acetoxy: CC(=O)OCC=C=O, 1.157
fluoro: O=C=CCF, 1.158
bromo: O=C=CCBr, 1.159
cyano: N#CCC=C=O, 1.160
mercapto: O=C=CCS, 1.162
hydroxymethyl: O=C=CCCO, 1.162
2-thienyl: O=C=CCc1cccs1, 1.163
methoxycarbonyl: COC(=O)CC=C=O, 1.163
fluoromethyl: O=C=CCCF, 1.164
4-fluorophenyl: O=C=CCc1ccc(F)cc1, 1.164
phenyl: O=C=CCc1ccccc1, 1.164
trimethylsilyl: C[Si](C)(C)CC=C=O, 1.166